Computed conformers (gas phase, atoms numbered as in the SMILES, hydrogens last, ±0.004 eV)

**O=C[C@@H](/C=C\C1CC1)CCO**

conformer: shape | energy above the lowest (eV)
1: O1-C2-C3-C4 -129°; C2-C3-C4-C5 56°; C4-C5-C6-C7 143°; C2-C3-C9-C10 175°; C3-C9-C10-O11 -58° | 0.000
2: O1-C2-C3-C4 -128°; C2-C3-C4-C5 -112°; C4-C5-C6-C7 147°; C2-C3-C9-C10 -82°; C3-C9-C10-O11 49°; hydrogen bond O11-H···O1 2.11 Å | 0.042
3: O1-C2-C3-C4 117°; C2-C3-C4-C5 -114°; C4-C5-C6-C7 122°; C2-C3-C9-C10 175°; C3-C9-C10-O11 74° | 0.081
4: O1-C2-C3-C4 126°; C2-C3-C4-C5 -113°; C4-C5-C6-C7 -76°; C2-C3-C9-C10 66°; C3-C9-C10-O11 -69° | 0.084
5: O1-C2-C3-C4 -136°; C2-C3-C4-C5 26°; C4-C5-C6-C7 126°; C2-C3-C9-C10 73°; C3-C9-C10-O11 62° | 0.108

**O=C[C@@H](/C=C/C1CC1)c1cccs1**

1: O1-C2-C3-C4 4°; C2-C3-C4-C5 143°; C4-C5-C6-C7 20°; C2-C3-C9-C10 114° | 0.000
2: O1-C2-C3-C4 121°; C2-C3-C4-C5 -120°; C4-C5-C6-C7 19°; C2-C3-C9-C10 -127° | 0.008
3: O1-C2-C3-C4 -2°; C2-C3-C4-C5 -123°; C4-C5-C6-C7 -22°; C2-C3-C9-C10 104° | 0.014
4: O1-C2-C3-C4 97°; C2-C3-C4-C5 128°; C4-C5-C6-C7 91°; C2-C3-C9-C10 123° | 0.022
5: O1-C2-C3-C4 4°; C2-C3-C4-C5 141°; C4-C5-C6-C7 -36°; C2-C3-C9-C10 121° | 0.028

**O=C[C@@H](/C=C\C1CC1)c1cccs1**

1: O1-C2-C3-C4 1°; C2-C3-C4-C5 -175°; C4-C5-C6-C7 148°; C2-C3-C9-C10 -96° | 0.000
2: O1-C2-C3-C4 114°; C2-C3-C4-C5 -111°; C4-C5-C6-C7 120°; C2-C3-C9-C10 101° | 0.075
3: O1-C2-C3-C4 -6°; C2-C3-C4-C5 -140°; C4-C5-C6-C7 63°; C2-C3-C9-C10 -44° | 0.076
4: O1-C2-C3-C4 2°; C2-C3-C4-C5 -164°; C4-C5-C6-C7 141°; C2-C3-C9-C10 103° | 0.077
5: O1-C2-C3-C4 -5°; C2-C3-C4-C5 -123°; C4-C5-C6-C7 -56°; C2-C3-C9-C10 -59° | 0.077

**O=C[C@@H](/C=C/C1CCC1)Cc1ccccc1**

1: O1-C2-C3-C4 -118°; C2-C3-C4-C5 -117°; C4-C5-C6-C7 115°; C2-C3-C10-C11 174°; C3-C10-C11-C12 96° | 0.000
2: O1-C2-C3-C4 -118°; C2-C3-C4-C5 -126°; C4-C5-C6-C7 -137°; C2-C3-C10-C11 173°; C3-C10-C11-C12 -77° | 0.033
3: O1-C2-C3-C4 132°; C2-C3-C4-C5 -128°; C4-C5-C6-C7 -132°; C2-C3-C10-C11 175°; C3-C10-C11-C12 97° | 0.035
4: O1-C2-C3-C4 101°; C2-C3-C4-C5 114°; C4-C5-C6-C7 -127°; C2-C3-C10-C11 64°; C3-C10-C11-C12 -98° | 0.061
5: O1-C2-C3-C4 -120°; C2-C3-C4-C5 -95°; C4-C5-C6-C7 -128°; C2-C3-C10-C11 164°; C3-C10-C11-C12 -168° | 0.083

**O=C[C@@H](/C=C/[C@H]1CO1)C(F)F**

1: O1-C2-C3-C4 -137°; C2-C3-C4-C5 -110°; C4-C5-C6-C7 152°; C2-C3-C9-F10 168° | 0.000
2: O1-C2-C3-C4 -15°; C2-C3-C4-C5 -143°; C4-C5-C6-C7 150°; C2-C3-C9-F10 53° | 0.028
3: O1-C2-C3-C4 -137°; C2-C3-C4-C5 -110°; C4-C5-C6-C7 -71°; C2-C3-C9-F10 168° | 0.038
4: O1-C2-C3-C4 -147°; C2-C3-C4-C5 127°; C4-C5-C6-C7 -71°; C2-C3-C9-F10 170° | 0.086
5: O1-C2-C3-C4 126°; C2-C3-C4-C5 95°; C4-C5-C6-C7 -69°; C2-C3-C9-F10 -176° | 0.106

**O=C[C@@H](/C=C\[C@@H]1CO1)C(F)F**

1: O1-C2-C3-C4 -136°; C2-C3-C4-C5 -89°; C4-C5-C6-C7 94°; C2-C3-C9-F10 171° | 0.000
2: O1-C2-C3-C4 12°; C2-C3-C4-C5 -163°; C4-C5-C6-C7 71°; C2-C3-C9-F10 59° | 0.017
3: O1-C2-C3-C4 30°; C2-C3-C4-C5 41°; C4-C5-C6-C7 98°; C2-C3-C9-F10 54° | 0.033